Deprotonation enthalpies, computed (gas phase, 298.15 K, ±2 kJ/mol):

CP(C)C#CCN

ion formed: atom; deprotonation enthalpy (kJ/mol)
CP(C)C#CC[NH-]: N; 1629

CP(C)CC#CC(N)=O

CP(C)CC#CC([NH-])=O: N; 1477

CS(=O)(=O)C#CCC(F)F

[CH2-]S(=O)(=O)C#CCC(F)F: C; 1488

CS(=O)(=O)C#CCCl

[CH2-]S(=O)(=O)C#CCCl: C; 1483

CS(=O)(=O)CC#COc1ccccc1

CS(=O)(=O)[CH-]C#COc1ccccc1: C; 1450
[CH2-]S(=O)(=O)CC#COc1ccccc1: C; 1506